## Geometry, computed (gas phase, Å, at the energy minimum)

### CC(C)(C)c1coc(C=O)n1, C8H11NO2

Rotational constants (GHz): 2.765, 0.617, 0.567

22
C8H11NO2
O 2.58 0.02 0.80
H 1.40 0.67 3.89
H 0.17 0.41 -2.61
O 3.37 0.48 3.47
C -0.78 -0.10 -0.72
C -1.53 1.23 -0.61
H -0.94 2.05 -1.02
C 2.20 0.49 3.17
H -1.76 1.46 0.43
H -1.88 -1.04 0.89
H 0.10 -1.33 -2.28
H -1.36 -0.46 -2.77
H -2.47 1.17 -1.17
N 0.46 0.25 1.45
H 2.28 -0.34 -1.22
C 1.71 0.26 1.80
C 0.48 -0.01 0.09
C 1.78 -0.14 -0.29
H -2.58 -1.29 -0.72
C -1.65 -1.22 -0.16
C -0.44 -0.38 -2.18
H -1.13 -2.18 -0.23

### CC(C)(C)c1coc(Cl)n1, C7H10ClNO

Rotational constants (GHz): 2.663, 0.630, 0.573

20
C7H10ClNO
H 0.53 -1.55 -2.11
H -1.03 0.06 2.04
C -0.41 0.51 0.01
C 0.52 -0.66 -0.05
H -0.27 2.61 0.51
C -1.05 0.74 -1.35
H -0.30 0.95 -2.11
C 0.39 1.75 0.42
C -1.49 0.24 1.06
H 1.16 1.98 -0.32
H -2.08 -0.64 0.79
H 0.88 1.59 1.38
C 0.82 -1.48 -1.08
H -1.63 -0.13 -1.66
Cl 2.97 -3.06 1.54
N 1.23 -1.08 1.08
H -1.73 1.59 -1.30
O 1.73 -2.42 -0.64
C 1.90 -2.10 0.65
H -2.16 1.10 1.14

### CC(C)(C)c1coc(F)n1, C7H10FNO

Rotational constants (GHz): 2.819, 0.855, 0.765

20
C7H10FNO
C -0.34 0.05 0.54
H -2.08 0.93 -0.43
H -0.17 2.21 0.64
C -0.03 -1.15 1.43
H -0.49 1.43 2.19
C 0.05 -0.14 -2.01
H -0.58 -1.07 2.37
N 1.86 -0.12 -0.69
F 3.37 -0.29 -2.43
O 1.18 -0.24 -2.81
C 0.05 1.34 1.26
H -2.41 0.17 1.12
H -0.32 -2.08 0.95
C -1.83 0.08 0.20
H 1.03 -1.20 1.66
C 0.46 -0.07 -0.72
H -0.89 -0.14 -2.52
H -2.14 -0.84 -0.30
H 1.12 1.34 1.47
C 2.17 -0.21 -1.92

### CC(C)(C)c1nc(C#N)co1, C8H10N2O

Rotational constants (GHz): 2.641, 0.651, 0.589

21
C8H10N2O
C -0.89 0.39 0.06
C 3.06 -2.52 -0.26
H -2.91 -0.33 0.06
H -0.32 1.99 1.42
C 0.49 -0.18 -0.03
C -1.03 1.17 1.37
H -0.87 0.51 2.23
N 3.74 -3.45 -0.34
H -1.80 -1.32 -0.91
H -2.11 1.76 -1.08
C 2.24 -1.36 -0.16
O 1.53 0.70 -0.01
H -0.39 2.16 -1.11
N 0.85 -1.42 -0.11
H -1.77 -1.43 0.84
H 3.60 0.42 -0.11
C -1.11 1.34 -1.13
H -2.04 1.58 1.44
C 2.64 -0.07 -0.10
H -1.00 0.81 -2.07
C -1.90 -0.75 0.01

### CC(C)(C)c1nc(C=O)co1, C8H11NO2

Rotational constants (GHz): 2.772, 0.618, 0.568

22
C8H11NO2
H 1.60 -2.54 -0.58
C -1.27 2.08 0.59
H 1.54 -0.96 -2.54
H 2.07 -1.22 0.50
C -0.67 2.20 3.06
C 1.22 -1.75 0.07
C 1.17 -0.18 -1.88
O -0.96 1.23 -0.42
C -0.65 1.63 1.71
H -0.09 1.63 3.81
C 0.35 -0.81 -0.75
H -1.91 2.91 0.37
N 0.06 0.47 1.40
H -1.48 -0.91 -1.93
H -0.48 -2.37 -1.98
O -1.28 3.20 3.36
C -0.84 -1.57 -1.33
H 2.02 0.37 -1.49
H 0.56 0.51 -2.47
H -1.45 -2.01 -0.54
H 0.66 -2.20 0.88
C -0.16 0.28 0.15

### CC(C)(C)c1nc(CO)co1, C8H13NO2

Rotational constants (GHz): 2.223, 0.663, 0.588

24
C8H13NO2
C 0.51 1.07 0.82
H 0.25 -0.73 -3.29
O -2.60 -2.84 -1.18
C 2.04 1.17 0.88
H 0.29 2.77 -0.52
H 0.19 3.16 1.21
H 2.33 1.90 1.64
H -1.28 -3.11 -2.68
C 0.06 -0.74 -2.23
H 0.38 -0.37 2.44
H 2.45 1.50 -0.08
O 0.52 0.33 -1.50
C -0.03 0.61 2.17
C 0.14 0.07 -0.23
H -2.59 -2.48 -0.28
C -0.56 -1.58 -1.39
C -1.25 -2.88 -1.62
N -0.50 -1.05 -0.10
H 2.49 0.21 1.14
H -1.17 2.37 0.39
H 0.25 1.33 2.93
C -0.08 2.43 0.45
H -1.11 0.52 2.14
H -0.71 -3.67 -1.10